Computed conformers (gas phase, atoms numbered as in the SMILES, hydrogens last, ±0.4 kJ/mol):

**N=C(S)Cc1cccs1**

conformer: shape, energy above the lowest (kJ/mol)
1: N1-C2-S3-H11 -167°; N1-C2-C4-C5 128°; C2-C4-C5-C6 114°, 0.0
2: N1-C2-S3-H11 -1°; N1-C2-C4-C5 -5°; C2-C4-C5-C6 94°, 1.5
3: N1-C2-S3-H11 9°; N1-C2-C4-C5 129°; C2-C4-C5-C6 109°, 4.3
4: N1-C2-S3-H11 5°; N1-C2-C4-C5 118°; C2-C4-C5-C6 -64°, 6.5
5: N1-C2-S3-H11 -2°; N1-C2-C4-C5 70°; C2-C4-C5-C6 85°, 10.4

**CN(C)CCCn1ccc(CSc2ncncn2)c1CN**

1: C1-N2-C4-C5 -70°; N2-C4-C5-C6 -55°; C4-C5-C6-N7 -57°; C5-C6-N7-C8 92°; C9-C10-C11-S12 -99°, 0.0
2: C1-N2-C4-C5 -64°; N2-C4-C5-C6 -55°; C4-C5-C6-N7 84°; C5-C6-N7-C8 -107°; C9-C10-C11-S12 91°, 2.9
3: C1-N2-C4-C5 -66°; N2-C4-C5-C6 -169°; C4-C5-C6-N7 -60°; C5-C6-N7-C8 95°; C9-C10-C11-S12 99°, 4.8
4: C1-N2-C4-C5 67°; N2-C4-C5-C6 54°; C4-C5-C6-N7 177°; C5-C6-N7-C8 89°; C9-C10-C11-S12 92°, 6.0
5: C1-N2-C4-C5 -169°; N2-C4-C5-C6 178°; C4-C5-C6-N7 64°; C5-C6-N7-C8 71°; C9-C10-C11-S12 45°, 6.4

**COCC(=O)Nc1cc(N)c(S(=O)(=O)Nc2ncc[nH]2)cc1F**

1: C1-O2-C3-C4 -180°; O2-C3-C4-O5 179°; C3-C4-N6-C7 -180°; C4-N6-C7-C8 -1°; C8-C9-N10-H31 -12°; hydrogen bond N6-H···O2 2.04 Å; hydrogen bond N10-H···O14 2.11 Å; hydrogen bond N20-H···O13 2.25 Å, 0.0
2: C1-O2-C3-C4 -83°; O2-C3-C4-O5 164°; C3-C4-N6-C7 -178°; C4-N6-C7-C8 0°; C8-C9-N10-H31 -20°; hydrogen bond N10-H···O13 1.98 Å, 14.2
3: C1-O2-C3-C4 -84°; O2-C3-C4-O5 165°; C3-C4-N6-C7 -179°; C4-N6-C7-C8 3°; C8-C9-N10-H31 -13°; hydrogen bond N6-H···O2 2.14 Å; hydrogen bond N10-H···O14 2.11 Å; hydrogen bond N20-H···O13 2.19 Å, 19.5
4: C1-O2-C3-C4 -179°; O2-C3-C4-O5 -178°; C3-C4-N6-C7 180°; C4-N6-C7-C8 2°; C8-C9-N10-H31 -157°; hydrogen bond N6-H···O2 2.04 Å; hydrogen bond N10-H···O14 2.09 Å; hydrogen bond N20-H···O14 2.15 Å, 19.6
5: C1-O2-C3-C4 -74°; O2-C3-C4-O5 -5°; C3-C4-N6-C7 178°; C4-N6-C7-C8 0°; C8-C9-N10-H31 19°; hydrogen bond N10-H···O14 1.99 Å, 31.6

**NC(=O)[C@@H]1CCC[C@@H]2CCC[C@@H](/C=N\O)[C@@H]2C1**

1: H18-N1-C2-O3 -7°; N1-C2-C4-C5 85°; C11-C12-C13-N14 -128°; C13-N14-O15-H36 176°; C7 on C8 axial; C13 on C12 equatorial; C17 on C16 equatorial, 0.0
2: H18-N1-C2-O3 10°; N1-C2-C4-C5 -143°; C11-C12-C13-N14 -157°; C13-N14-O15-H36 177°; C7 on C8 equatorial; C13 on C12 axial; C17 on C16 axial, 6.7
3: H18-N1-C2-O3 9°; N1-C2-C4-C5 -142°; C11-C12-C13-N14 68°; C13-N14-O15-H36 -179°; C7 on C8 axial; C13 on C12 equatorial; C17 on C16 equatorial, 8.2
4: H18-N1-C2-O3 175°; N1-C2-C4-C5 -136°; C11-C12-C13-N14 -78°; C13-N14-O15-H36 -179°; C7 on C8 equatorial; C13 on C12 axial; C17 on C16 axial, 9.4
5: H18-N1-C2-O3 -8°; N1-C2-C4-C5 87°; C11-C12-C13-N14 68°; C13-N14-O15-H36 -179°; C7 on C8 axial; C13 on C12 equatorial; C17 on C16 equatorial, 10.7

**NC(=O)[C@@H]1CCC[C@@H]2CCC[C@H](/C=N/O)[C@@H]2C1**

1: H18-N1-C2-O3 169°; N1-C2-C4-C5 -142°; C11-C12-C13-N14 -6°; C13-N14-O15-H36 -178°; C7 on C8 equatorial; C13 on C12 equatorial; C17 on C16 axial, 0.0
2: H18-N1-C2-O3 173°; N1-C2-C4-C5 -134°; C11-C12-C13-N14 138°; C13-N14-O15-H36 178°; C7 on C8 equatorial; C13 on C12 equatorial; C17 on C16 axial, 2.5
3: H18-N1-C2-O3 10°; N1-C2-C4-C5 -153°; C11-C12-C13-N14 -5°; C13-N14-O15-H36 -177°; C7 on C8 equatorial; C13 on C12 equatorial; C17 on C16 axial, 5.8
4: H18-N1-C2-O3 0°; N1-C2-C4-C5 103°; C11-C12-C13-N14 128°; C13-N14-O15-H36 -180°; C7 on C8 equatorial; C13 on C12 equatorial; C17 on C16 axial, 9.2

**NC(=O)[C@@H]1CCC[C@H]2CCC[C@@H](/C=N\O)[C@H]2C1**

1: H18-N1-C2-O3 160°; N1-C2-C4-C5 -176°; C11-C12-C13-N14 -158°; C13-N14-O15-H36 178°; C7 on C8 equatorial; C13 on C12 equatorial; C17 on C16 axial, 0.0
2: H18-N1-C2-O3 -3°; N1-C2-C4-C5 -3°; C11-C12-C13-N14 -75°; C13-N14-O15-H36 -178°; C7 on C8 equatorial; C13 on C12 equatorial; C17 on C16 axial, 3.2
3: H18-N1-C2-O3 14°; N1-C2-C4-C5 -170°; C11-C12-C13-N14 -158°; C13-N14-O15-H36 175°; C7 on C8 equatorial; C13 on C12 equatorial; C17 on C16 axial, 4.1
4: H18-N1-C2-O3 2°; N1-C2-C4-C5 -57°; C11-C12-C13-N14 -74°; C13-N14-O15-H36 -178°; C7 on C8 equatorial; C13 on C12 equatorial; C17 on C16 axial, 4.2
5: H18-N1-C2-O3 168°; N1-C2-C4-C5 -150°; C11-C12-C13-N14 -163°; C13-N14-O15-H36 -175°; C7 on C8 equatorial; C13 on C12 equatorial; C17 on C16 axial, 4.6